Conformers (calculated, gas phase, atoms numbered as in the SMILES, hydrogens last, ±0.1 kcal/mol):

N#C/C=C/c1cccc([SiH3])c1:

conformer  shape             relative energy (kcal/mol)
1          C3-C4-C5-C6 -2°   0.00
2          C3-C4-C5-C6 -4°   0.01
3          C3-C4-C5-C6 177°  0.03

N#CC/C=C/c1cccc(-c2ccc(Cl)cc2)c1:

conformer  shape                                                      relative energy (kcal/mol)
1          C2-C3-C4-C5 0°; C4-C5-C6-C7 -166°; C9-C10-C11-C12 40°      0.00
2          C2-C3-C4-C5 1°; C4-C5-C6-C7 13°; C9-C10-C11-C12 141°       0.01
3          C2-C3-C4-C5 123°; C4-C5-C6-C7 -159°; C9-C10-C11-C12 -141°  0.76
4          C2-C3-C4-C5 -123°; C4-C5-C6-C7 -18°; C9-C10-C11-C12 38°    0.81
5          C2-C3-C4-C5 122°; C4-C5-C6-C7 161°; C9-C10-C11-C12 141°    0.89

N#CC/C=C/c1cccc(-c2ccc(N)cc2)c1:

conformer  shape                                                                             relative energy (kcal/mol)
1          C2-C3-C4-C5 -1°; C4-C5-C6-C7 7°; C9-C10-C11-C12 -142°; C13-C14-N15-H28 -157°      0.00
2          C2-C3-C4-C5 1°; C4-C5-C6-C7 -171°; C9-C10-C11-C12 -141°; C13-C14-N15-H28 -27°     0.04
3          C2-C3-C4-C5 125°; C4-C5-C6-C7 -161°; C9-C10-C11-C12 -142°; C13-C14-N15-H28 -157°  0.67
4          C2-C3-C4-C5 -120°; C4-C5-C6-C7 17°; C9-C10-C11-C12 -143°; C13-C14-N15-H28 -157°   0.79
5          C2-C3-C4-C5 124°; C4-C5-C6-C7 165°; C9-C10-C11-C12 141°; C13-C14-N15-H28 -156°    0.81

N#CC/C=C\c1cccc(-c2ccc(N)cc2)c1:

conformer  shape                                                                          relative energy (kcal/mol)
1          C2-C3-C4-C5 102°; C4-C5-C6-C7 134°; C9-C10-C11-C12 32°; C13-C14-N15-H28 26°    0.00
2          C2-C3-C4-C5 101°; C4-C5-C6-C7 132°; C9-C10-C11-C12 29°; C13-C14-N15-H28 -159°  0.13
3          C2-C3-C4-C5 104°; C4-C5-C6-C7 -44°; C9-C10-C11-C12 36°; C13-C14-N15-H28 156°   0.74
4          C2-C3-C4-C5 138°; C4-C5-C6-C7 -137°; C9-C10-C11-C12 39°; C13-C14-N15-H28 156°  1.03

N#CC/C=C\c1cccc(C(N)=O)c1:

conformer  shape                                                                           relative energy (kcal/mol)
1          C2-C3-C4-C5 91°; C4-C5-C6-C7 128°; C9-C10-C11-N12 -166°; C10-C11-N12-H22 13°    0.00
2          C2-C3-C4-C5 -103°; C4-C5-C6-C7 43°; C9-C10-C11-N12 -19°; C10-C11-N12-H22 -172°  1.86
3          C2-C3-C4-C5 103°; C4-C5-C6-C7 -43°; C9-C10-C11-N12 -159°; C10-C11-N12-H22 23°   2.13
4          C2-C3-C4-C5 103°; C4-C5-C6-C7 -43°; C9-C10-C11-N12 162°; C10-C11-N12-H22 -172°  2.16

N#CC/C=C/c1cccc(CCl)c1:

conformer  shape                                                     relative energy (kcal/mol)
1          C2-C3-C4-C5 0°; C4-C5-C6-C7 -161°; C9-C10-C11-Cl12 101°   0.00
2          C2-C3-C4-C5 0°; C4-C5-C6-C7 -17°; C9-C10-C11-Cl12 85°     0.09
3          C2-C3-C4-C5 122°; C4-C5-C6-C7 13°; C9-C10-C11-Cl12 -91°   0.79
4          C2-C3-C4-C5 -123°; C4-C5-C6-C7 9°; C9-C10-C11-Cl12 96°    0.79
5          C2-C3-C4-C5 -123°; C4-C5-C6-C7 165°; C9-C10-C11-Cl12 80°  0.95